Distorted molecules, computed positions (Å), relaxed positions (Å), forces (kcal/mol/Å, ±0.2) and work on the way back, half of force times distance (kcal/mol). Atoms in the order of the SMILES, hydrogens last

## C/N=C(/CSC)c1ccc(F)cc1

atom x y z x0 y0 z0 Fx Fy Fz work
C1 -1.088 -2.268 0.519 -1.088 -2.268 0.519 -17.6 24.4 -136.7 0.0
N2 0.211 -1.950 -0.050 0.211 -1.950 -0.050 0.4 0.1 -1.7 0.0
C3 0.454 -0.770 -0.466 0.454 -0.770 -0.466 0.7 0.3 -0.5 0.0
C4 1.822 -0.492 -1.020 1.822 -0.492 -1.020 0.4 -0.2 0.4 0.0
S5 2.849 0.354 0.213 2.849 0.354 0.213 0.0 0.0 -0.5 0.0
C6 3.109 -1.025 1.341 3.109 -1.025 1.341 0.1 -0.1 0.0 0.0
C7 -0.485 0.391 -0.413 -0.485 0.391 -0.413 -0.8 0.3 -0.6 0.0
C8 -1.039 0.890 -1.593 -1.039 0.890 -1.593 0.1 -0.1 0.8 0.0
C9 -1.920 1.964 -1.568 -1.920 1.964 -1.568 0.1 0.1 0.6 0.0
C10 -2.221 2.539 -0.347 -2.221 2.539 -0.347 0.1 -0.4 0.0 0.0
F11 -3.068 3.580 -0.314 -3.068 3.580 -0.314 0.0 0.2 0.0 0.0
C12 -1.682 2.080 0.841 -1.682 2.080 0.841 -0.1 0.1 -0.6 0.0
C13 -0.812 0.998 0.799 -0.812 0.998 0.799 0.6 -0.6 0.2 0.0
H14 -0.980 -2.437 1.457 -0.965 -2.461 1.585 17.2 -25.8 143.7 9.6
H15 -1.844 -1.491 0.386 -1.844 -1.491 0.386 -0.1 -0.3 -2.3 0.0
H16 -1.438 -3.193 0.065 -1.438 -3.193 0.065 -0.5 0.8 -2.5 0.0
H17 2.302 -1.425 -1.313 2.302 -1.425 -1.313 -0.2 0.4 0.1 0.0
H18 1.774 0.184 -1.873 1.774 0.184 -1.873 -0.1 -0.1 0.0 0.0
H19 2.160 -1.437 1.674 2.160 -1.437 1.674 -0.1 -0.1 0.1 0.0
H20 3.658 -0.635 2.194 3.658 -0.635 2.194 0.1 0.2 0.1 0.0
H21 3.694 -1.807 0.861 3.694 -1.807 0.861 -0.1 0.1 0.0 0.0
H22 -0.791 0.427 -2.538 -0.791 0.427 -2.538 0.2 -0.1 -0.4 0.0
H23 -2.366 2.354 -2.470 -2.366 2.354 -2.470 -0.1 0.2 -0.4 0.0
H24 -1.940 2.566 1.769 -1.940 2.566 1.769 -0.1 0.2 0.5 0.0
H25 -0.374 0.625 1.715 -0.374 0.625 1.715 -0.2 0.3 -0.3 0.0

Sum of the work: 9.6 kcal/mol. Energy above the relaxed shape: 8.5 kcal/mol

## N[C@H]1CCN1

atom x y z x0 y0 z0 Fx Fy Fz work
N1 -1.341 1.214 -0.700 -1.312 1.218 -0.703 27.7 13.1 27.0 0.4
C2 -0.210 0.645 0.042 -0.210 0.661 0.020 -15.3 16.0 -14.8 0.3
C3 -0.461 -0.660 0.786 -0.456 -0.655 0.772 -2.7 7.4 31.7 -0.2
C4 0.926 -1.053 0.317 0.955 -1.061 0.314 42.2 -60.0 26.7 0.8
N5 0.858 -0.074 -0.704 0.863 -0.029 -0.746 4.1 54.6 -39.5 2.1
H6 -1.577 0.582 -1.419 -1.587 0.581 -1.439 -8.8 -18.9 -21.5 0.3
H7 -1.056 2.080 -1.151 -1.059 2.094 -1.139 -2.0 -4.0 3.0 0.0
H8 0.184 1.441 0.680 0.183 1.434 0.686 0.5 -1.9 1.9 0.0
H9 -1.208 -1.215 0.265 -1.229 -1.238 0.276 -15.0 -10.1 -4.1 0.3
H10 -0.667 -0.609 1.883 -0.659 -0.596 1.836 2.8 -2.4 -23.1 0.5
H11 1.105 -2.124 -0.066 1.101 -2.073 -0.056 -6.5 34.8 16.0 1.0
H12 1.693 -0.820 1.102 1.705 -0.843 1.078 -11.6 -7.9 -10.7 0.1
H13 1.686 0.513 -0.926 1.705 0.510 -0.901 -15.4 -20.9 7.4 0.0

Sum of the work: 5.5 kcal/mol. Energy above the relaxed shape: 5.5 kcal/mol

## N#CCCC(=O)C(=O)CC#N

atom x y z x0 y0 z0 Fx Fy Fz work
N1 0.134 -1.541 4.512 0.151 -1.372 4.531 -2.8 44.8 -20.6 3.6
C2 0.235 -0.673 3.720 0.411 -0.754 3.590 13.4 -59.2 -14.1 4.5
C3 0.570 -0.062 2.414 0.722 0.010 2.383 151.1 117.1 93.1 14.3
C4 0.085 -0.458 1.214 -0.080 -0.498 1.192 -210.1 -106.1 -51.2 20.0
C5 0.104 0.307 0.059 0.242 0.284 -0.049 216.1 105.3 -129.3 20.7
O6 1.111 1.218 -0.085 1.037 1.194 -0.093 -104.4 -60.6 30.7 4.5
C7 -0.311 -0.151 -1.470 -0.503 -0.125 -1.326 -18.6 63.8 149.4 13.4
O8 -1.225 -0.860 -1.329 -1.290 -1.035 -1.311 -67.2 -81.8 -51.4 8.9
C9 0.072 0.816 -2.495 -0.159 0.702 -2.551 -639.2 17.8 105.5 69.9
C10 -0.818 0.282 -3.881 -0.881 0.262 -3.737 14.4 0.2 34.3 2.0
N11 -1.450 -0.132 -4.775 -1.447 -0.076 -4.686 19.7 14.8 24.4 1.5
H12 0.473 1.065 2.476 0.508 1.062 2.565 1.2 -25.6 5.5 0.3
H13 1.917 -0.056 2.118 1.790 -0.065 2.184 -81.5 -5.7 37.1 6.4
H14 -0.060 -1.538 1.104 0.114 -1.554 0.995 20.3 -2.4 -16.9 2.7
H15 -1.249 -0.462 1.215 -1.155 -0.434 1.371 54.9 7.3 11.3 3.6
H16 0.764 0.622 -2.762 0.917 0.651 -2.719 644.8 -119.6 -230.7 42.6
H17 -0.426 1.674 -2.418 -0.378 1.749 -2.341 -12.3 89.8 22.9 4.0

Sum of the work: 222.7 kcal/mol. Energy above the relaxed shape: 225.2 kcal/mol

## COc1ccc(/C(CS(C)(=O)=O)=N/O)cc1

atom x y z x0 y0 z0 Fx Fy Fz work
C1 4.797 1.051 -1.056 4.797 0.975 -1.044 16.7 -96.9 -30.5 3.5
O2 3.940 -0.125 -1.232 4.145 -0.277 -1.154 149.9 -44.1 -44.5 17.0
C3 2.707 -0.296 -1.042 2.812 -0.299 -0.910 -9.1 -43.9 39.0 2.2
C4 2.136 0.832 -0.492 2.053 0.817 -0.578 140.6 30.3 -46.4 -4.1
C5 0.981 0.721 -0.135 0.684 0.677 -0.353 -382.7 -67.2 -1.2 58.4
C6 0.022 -0.611 -0.656 0.061 -0.562 -0.451 189.2 28.2 38.7 8.3
C7 -1.288 -0.840 -0.389 -1.388 -0.715 -0.218 -146.4 184.2 27.8 21.2
C8 -2.307 0.398 -0.319 -2.318 0.459 -0.313 -77.0 95.4 -80.0 3.1
S9 -2.738 1.454 1.344 -2.632 1.348 1.211 78.6 -9.1 -163.1 15.5
C10 -3.265 0.103 2.198 -3.247 0.142 2.338 9.6 26.6 158.7 11.7
O11 -3.788 2.471 0.931 -3.681 2.279 0.920 64.3 -64.8 52.6 9.4
O12 -1.304 1.722 1.671 -1.378 1.826 1.721 -69.6 20.6 24.3 4.3
N13 -1.959 -1.774 -0.011 -1.816 -1.910 -0.008 0.0 -200.3 35.8 13.7
O14 -3.378 -1.919 0.290 -3.211 -1.956 0.141 36.6 21.8 -19.4 4.1
C15 0.880 -1.716 -0.859 0.843 -1.679 -0.788 34.9 223.1 38.4 4.8
C16 2.180 -1.696 -1.088 2.197 -1.550 -1.015 -103.8 311.2 17.0 22.5
H17 4.686 1.386 -0.112 4.704 1.380 -0.036 2.9 20.8 77.5 2.9
H18 5.864 0.725 -1.318 5.842 0.788 -1.264 -43.9 14.1 6.4 1.1
H19 4.336 1.714 -1.654 4.397 1.692 -1.763 -12.6 64.9 -57.8 2.1
H20 2.525 1.833 -0.386 2.502 1.793 -0.482 23.1 -6.1 -4.6 0.1
H21 0.189 1.477 -0.011 0.122 1.550 -0.058 28.7 3.8 22.5 -1.4
H22 -2.067 1.358 -1.025 -1.912 1.233 -0.964 -0.4 -51.2 35.6 4.3
H23 -3.509 0.122 -0.856 -3.290 0.149 -0.686 85.2 9.7 42.0 13.0
H24 -3.417 0.699 3.224 -3.413 0.688 3.264 -15.4 -26.2 -31.9 -0.5
H25 -4.172 -0.276 1.874 -4.174 -0.268 1.951 -35.6 -12.7 -16.5 -0.7
H26 -2.584 -0.662 2.695 -2.499 -0.633 2.477 -2.5 23.4 -45.4 5.2
H27 -3.298 -2.880 0.375 -3.370 -2.900 0.222 -9.5 8.1 1.2 0.2
H28 0.475 -2.467 -1.071 0.371 -2.645 -0.878 -147.1 -266.9 -54.0 26.2
H29 2.875 -2.250 -1.118 2.801 -2.404 -1.283 195.3 -196.7 -22.3 9.8

Sum of the work: 257.8 kcal/mol. Energy above the relaxed shape: 274.5 kcal/mol